Geometry and vibrations (calculated, gas phase, Å, at the energy minimum)

O/N=C/[C@@]1(C(F)(F)F)CNC[C@H]([C@H](O)c2ccccc2)C1, C14H17F3N2O2

Harmonic vibrations (cm^-1): 26, 37, 47, 64, 66, 90, 117, 122, 159, 191, 209, 223, 226, 272, 298, 309, 317, 350, 352, 367, 380, 406, 408, 411, 430, 463, 525, 533, 547, 582, 592, 622, 631, 654, 714, 728, 780, 798, 830, 863, 865, 891, 896, 932, 936, 953, 976, 992, 1009, 1010, 1018, 1021, 1046, 1052, 1076, 1092, 1108, 1135, 1146, 1172, 1175, 1180, 1196, 1209, 1214, 1230, 1241, 1264, 1292, 1301, 1312, 1322, 1328, 1343, 1350, 1366, 1381, 1386, 1397, 1401, 1426, 1447, 1486, 1489, 1490, 1506, 1509, 1531, 1634, 1653, 1700, 2980, 3003, 3021, 3040, 3052, 3098, 3111, 3120, 3128, 3170, 3180, 3189, 3198, 3208, 3535, 3834, 3840
Zero-point energy: 190.9 kcal/mol
Entropy at 298.15 K (vibrations below 60 cm^-1 counted as 60): 595.3 J/(mol K)
Rotational constants (GHz): 0.586, 0.162, 0.151

38
O/N=C/[C@@]1(C(F)(F)F)CNC[C@H]([C@H](O)c2ccccc2)C1
O -3.673 1.531 2.019
N -3.110 1.479 0.740
C -3.001 0.274 0.347
C -2.400 -0.041 -0.997
C -3.484 -0.720 -1.826
F -4.525 0.093 -2.039
F -3.959 -1.819 -1.224
F -3.030 -1.099 -3.027
C -1.910 1.216 -1.744
N -0.747 1.842 -1.146
C 0.351 0.908 -0.942
C -0.042 -0.334 -0.141
C 1.122 -1.309 0.001
O 0.631 -2.419 0.749
C 2.320 -0.680 0.669
C 3.460 -0.368 -0.066
C 4.552 0.243 0.545
C 4.511 0.538 1.902
C 3.378 0.219 2.646
C 2.288 -0.385 2.033
C -1.231 -1.022 -0.807
H -3.716 2.475 2.192
H -3.322 -0.547 0.985
H -2.712 1.949 -1.804
H -1.649 0.918 -2.762
H -1.018 2.251 -0.261
H 1.165 1.439 -0.451
H 0.716 0.597 -1.928
H -0.325 -0.020 0.870
H 1.418 -1.640 -1.003
H 1.374 -2.996 0.942
H 3.494 -0.601 -1.122
H 5.430 0.483 -0.037
H 5.358 1.011 2.380
H 3.345 0.443 3.703
H 1.409 -0.639 2.610
H -1.548 -1.883 -0.221
H -0.921 -1.389 -1.789

C=CC/C=C(/C)CC=C, C9H14

Harmonic vibrations (cm^-1): 24, 46, 114, 122, 144, 169, 198, 304, 332, 375, 434, 481, 553, 568, 617, 622, 811, 852, 916, 921, 932, 938, 946, 966, 1021, 1024, 1034, 1057, 1066, 1098, 1127, 1179, 1227, 1285, 1324, 1325, 1333, 1362, 1397, 1416, 1447, 1448, 1473, 1488, 1500, 1506, 1687, 1689, 1730, 3024, 3025, 3028, 3059, 3064, 3084, 3121, 3138, 3142, 3143, 3153, 3154, 3239, 3240
Zero-point energy: 127.6 kcal/mol
Entropy at 298.15 K (vibrations below 60 cm^-1 counted as 60): 424.3 J/(mol K)
Rotational constants (GHz): 2.464, 0.972, 0.839

23
C=CC/C=C(/C)CC=C
C 2.250 -0.518 -2.225
C 2.119 0.692 -1.683
C 0.913 1.180 -0.927
C -0.270 0.263 -0.987
C -0.678 -0.552 -0.010
C -1.904 -1.404 -0.156
C 0.034 -0.662 1.312
C -0.499 0.252 2.384
C -1.356 1.253 2.190
H 3.152 -0.797 -2.749
H 1.460 -1.253 -2.154
H 2.936 1.400 -1.773
H 1.197 1.374 0.110
H 0.627 2.154 -1.333
H -0.828 0.266 -1.918
H -1.648 -2.463 -0.080
H -2.617 -1.190 0.643
H -2.395 -1.236 -1.112
H -0.045 -1.692 1.671
H 1.104 -0.475 1.191
H -0.127 0.065 3.386
H -1.746 1.475 1.206
H -1.682 1.871 3.014

C=CC/C=C(\C)CC=C, C9H14

Harmonic vibrations (cm^-1): 18, 43, 83, 95, 122, 141, 226, 299, 346, 353, 407, 473, 519, 551, 616, 666, 816, 862, 904, 926, 934, 935, 948, 963, 1016, 1021, 1028, 1051, 1064, 1116, 1148, 1192, 1244, 1265, 1316, 1324, 1328, 1348, 1389, 1426, 1447, 1455, 1479, 1482, 1490, 1507, 1689, 1689, 1728, 3024, 3028, 3031, 3067, 3076, 3090, 3135, 3138, 3142, 3143, 3147, 3154, 3234, 3240
Zero-point energy: 127.4 kcal/mol
Entropy at 298.15 K (vibrations below 60 cm^-1 counted as 60): 432.2 J/(mol K)
Rotational constants (GHz): 2.867, 0.811, 0.740

23
C=CC/C=C(\C)CC=C
C 1.599 -2.030 -1.428
C 2.316 -0.932 -1.662
C 1.847 0.481 -1.438
C 0.386 0.603 -1.128
C -0.166 0.786 0.077
C 0.604 0.906 1.358
C -1.668 0.862 0.224
C -2.225 -0.356 0.903
C -2.853 -0.349 2.077
H 2.013 -3.012 -1.609
H 0.588 -1.972 -1.048
H 3.328 -1.036 -2.038
H 2.453 0.929 -0.649
H 2.068 1.060 -2.339
H -0.283 0.509 -1.978
H 0.212 0.205 2.097
H 1.665 0.710 1.234
H 0.484 1.908 1.778
H -2.117 0.965 -0.765
H -1.939 1.747 0.806
H -2.076 -1.298 0.384
H -3.227 -1.260 2.523
H -3.011 0.573 2.621

C/N=C(/CN(C)C)B(O)O, C5H13BN2O2

Harmonic vibrations (cm^-1): 49, 81, 99, 104, 154, 224, 246, 264, 274, 292, 322, 359, 396, 416, 442, 489, 593, 632, 700, 715, 871, 956, 970, 1028, 1038, 1067, 1068, 1113, 1120, 1129, 1181, 1193, 1213, 1256, 1299, 1302, 1379, 1395, 1437, 1445, 1456, 1472, 1491, 1493, 1495, 1506, 1508, 1511, 1520, 1686, 2975, 2980, 2990, 3040, 3057, 3086, 3093, 3110, 3131, 3132, 3138, 3343, 3837
Zero-point energy: 123.5 kcal/mol
Entropy at 298.15 K (vibrations below 60 cm^-1 counted as 60): 441.1 J/(mol K)
Rotational constants (GHz): 1.921, 0.903, 0.710

23
C/N=C(/CN(C)C)B(O)O
C 2.976 0.527 1.089
N 1.600 0.940 0.875
C 0.673 0.068 0.750
C -0.722 0.631 0.539
N -1.337 0.107 -0.687
C -0.668 0.651 -1.863
C -2.755 0.433 -0.724
B 0.753 -1.531 0.762
O -0.167 -2.232 0.061
O 1.695 -2.188 1.495
H 3.605 1.099 0.409
H 3.260 0.814 2.102
H 3.161 -0.538 0.961
H -1.359 0.327 1.374
H -0.663 1.726 0.528
H -1.112 0.226 -2.760
H 0.389 0.396 -1.841
H -0.756 1.745 -1.905
H -3.255 -0.006 0.137
H -2.923 1.519 -0.712
H -3.198 0.025 -1.630
H -0.778 -1.601 -0.382
H 1.578 -3.139 1.418

NC(=O)Nc1ccc(Cl)c(S(N)(=O)=O)c1, C7H8ClN3O3S

Harmonic vibrations (cm^-1): 29, 52, 72, 107, 120, 148, 164, 201, 228, 282, 300, 307, 339, 356, 369, 410, 442, 465, 484, 504, 518, 537, 545, 610, 613, 644, 690, 714, 767, 786, 855, 882, 902, 919, 988, 1037, 1061, 1089, 1111, 1152, 1167, 1201, 1265, 1289, 1322, 1344, 1409, 1427, 1511, 1566, 1581, 1628, 1639, 1652, 1790, 3192, 3210, 3257, 3547, 3588, 3635, 3669, 3705
Zero-point energy: 102.1 kcal/mol
Entropy at 298.15 K (vibrations below 60 cm^-1 counted as 60): 506.7 J/(mol K)
Rotational constants (GHz): 0.937, 0.268, 0.218

23
NC(=O)Nc1ccc(Cl)c(S(N)(=O)=O)c1
N -1.903 3.390 2.259
C -1.290 2.946 1.103
O -0.938 3.697 0.219
N -1.089 1.582 1.095
C -0.459 0.829 0.097
C -0.143 1.327 -1.167
C 0.459 0.493 -2.100
C 0.747 -0.830 -1.803
Cl 1.498 -1.805 -3.013
C 0.436 -1.327 -0.538
S 0.717 -3.008 -0.060
N 2.334 -3.183 -0.214
O 0.428 -3.093 1.336
O 0.063 -3.845 -1.009
C -0.160 -0.499 0.401
H -2.206 4.345 2.191
H -2.555 2.777 2.715
H -1.261 1.095 1.957
H -0.355 2.354 -1.409
H 0.710 0.875 -3.079
H 2.594 -3.741 -1.013
H 2.759 -3.469 0.654
H -0.386 -0.911 1.376

ClN1C=CCC1, C4H6ClN

Harmonic vibrations (cm^-1): 144, 285, 316, 452, 502, 714, 740, 829, 874, 920, 945, 974, 1023, 1079, 1120, 1166, 1214, 1255, 1314, 1335, 1393, 1497, 1515, 1647, 3036, 3042, 3107, 3136, 3234, 3257
Zero-point energy: 60.1 kcal/mol
Entropy at 298.15 K (vibrations below 60 cm^-1 counted as 60): 315.5 J/(mol K)
Rotational constants (GHz): 7.469, 2.108, 1.731

12
ClN1C=CCC1
Cl 0.156 0.454 -2.727
N -0.490 0.328 -1.114
C 0.051 1.310 -0.245
C 0.274 0.821 0.975
C -0.097 -0.640 1.001
C -0.129 -0.968 -0.496
H 0.139 2.321 -0.608
H 0.555 1.405 1.835
H -1.083 -0.776 1.451
H 0.609 -1.266 1.542
H -0.852 -1.727 -0.779
H 0.867 -1.264 -0.834